## Calculated proton affinities of CN(C)CC(O)CF (gas phase, 298.15 K, machine-learned potential, ±0.5 kcal/mol)

ion formed: atom | proton affinity (kcal/mol)
C[NH+](C)CC(O)CF: N | 230.1